**Bond dissociation enthalpy by substituent (computed, gas phase, 298.15 K, ±0.03 eV)**

| substituent | molecule | product | bond dissociation enthalpy (eV) |
| --- | --- | --- | --- |
| acetamido | CC(=O)NCNc1cccc(N(C)C)c1 | CC(=O)NCNc1c[c]cc(N(C)C)c1 + [H] | 4.857 |
| methyl | CCNc1cccc(N(C)C)c1 | CCNc1c[c]cc(N(C)C)c1 + [H] | 4.856 |
| methoxycarbonyl | COC(=O)CNc1cccc(N(C)C)c1 | COC(=O)CNc1c[c]cc(N(C)C)c1 + [H] | 4.859 |
| formyl | CN(C)c1cccc(NCC=O)c1 | CN(C)c1c[c]cc(NCC=O)c1 + [H] | 4.859 |
| H | CNc1cccc(N(C)C)c1 | CNc1c[c]cc(N(C)C)c1 + [H] | 4.856 |
| cyclopropyl | CN(C)c1cccc(NCC2CC2)c1 | CN(C)c1c[c]cc(NCC2CC2)c1 + [H] | 4.855 |
| benzyl | CN(C)c1cccc(NCCc2ccccc2)c1 | CN(C)c1c[c]cc(NCCc2ccccc2)c1 + [H] | 4.855 |
| acetoxy | CC(=O)OCNc1cccc(N(C)C)c1 | CC(=O)OCNc1c[c]cc(N(C)C)c1 + [H] | 4.863 |
| carboxy | CN(C)c1cccc(NCC(=O)O)c1 | CN(C)c1c[c]cc(NCC(=O)O)c1 + [H] | 4.849 |
| acetyl | CC(=O)CNc1cccc(N(C)C)c1 | CC(=O)CNc1c[c]cc(N(C)C)c1 + [H] | 4.856 |
| methylthio | CSCNc1cccc(N(C)C)c1 | CSCNc1c[c]cc(N(C)C)c1 + [H] | 4.861 |
| carbamoyl | CN(C)c1cccc(NCC(N)=O)c1 | CN(C)c1c[c]cc(NCC(N)=O)c1 + [H] | 4.865 |
| methylsulfonyl | CN(C)c1cccc(NCS(C)(=O)=O)c1 | CN(C)c1c[c]cc(NCS(C)(=O)=O)c1 + [H] | 4.870 |
| ethynyl | C#CCNc1cccc(N(C)C)c1 | C#CCNc1c[c]cc(N(C)C)c1 + [H] | 4.861 |
| isopropyl | CC(C)CNc1cccc(N(C)C)c1 | CC(C)CNc1c[c]cc(N(C)C)c1 + [H] | 4.855 |
| phenyl | CN(C)c1cccc(NCc2ccccc2)c1 | CN(C)c1c[c]cc(NCc2ccccc2)c1 + [H] | 4.856 |
| amino | CN(C)c1cccc(NCN)c1 | CN(C)c1c[c]cc(NCN)c1 + [H] | 4.858 |
| bromo | CN(C)c1cccc(NCBr)c1 | CN(C)c1c[c]cc(NCBr)c1 + [H] | 4.873 |
| aminomethyl | CN(C)c1cccc(NCCN)c1 | CN(C)c1c[c]cc(NCCN)c1 + [H] | 4.851 |
| nitro | CN(C)c1cccc(NC[N+](=O)[O-])c1 | CN(C)c1c[c]cc(NC[N+](=O)[O-])c1 + [H] | 4.874 |
| mercapto | CN(C)c1cccc(NCS)c1 | CN(C)c1c[c]cc(NCS)c1 + [H] | 4.866 |
| tert-butyl | CN(C)c1cccc(NCC(C)(C)C)c1 | CN(C)c1c[c]cc(NCC(C)(C)C)c1 + [H] | 4.855 |
| hydroxymethyl | CN(C)c1cccc(NCCO)c1 | CN(C)c1c[c]cc(NCCO)c1 + [H] | 4.862 |
| fluoro | CN(C)c1cccc(NCF)c1 | CN(C)c1c[c]cc(NCF)c1 + [H] | 4.868 |
| vinyl | C=CCNc1cccc(N(C)C)c1 | C=CCNc1c[c]cc(N(C)C)c1 + [H] | 4.857 |
| hydroxy | CN(C)c1cccc(NCO)c1 | CN(C)c1c[c]cc(NCO)c1 + [H] | 4.864 |
| trifluoromethyl | CN(C)c1cccc(NCC(F)(F)F)c1 | CN(C)c1c[c]cc(NCC(F)(F)F)c1 + [H] | 4.866 |
| ethyl | CCCNc1cccc(N(C)C)c1 | CCCNc1c[c]cc(N(C)C)c1 + [H] | 4.856 |
| methoxy | COCNc1cccc(N(C)C)c1 | COCNc1c[c]cc(N(C)C)c1 + [H] | 4.858 |
| cyano | CN(C)c1cccc(NCC#N)c1 | CN(C)c1c[c]cc(NCC#N)c1 + [H] | 4.869 |
| chloro | CN(C)c1cccc(NCCl)c1 | CN(C)c1c[c]cc(NCCl)c1 + [H] | 4.870 |
| dimethylamino | CN(C)CNc1cccc(N(C)C)c1 | CN(C)CNc1c[c]cc(N(C)C)c1 + [H] | 4.852 |